Enthalpies of isomers, calculated (isolated molecules, 298.15 K):

C8H8F3N3O (±1 kJ/mol):

isomer: enthalpy above the lowest of these (kJ/mol)
FC(F)(F)OC1(/C=C/c2ncn[nH]2)CC1: 0.0
FC(F)(F)OC1(/C=C\c2ncn[nH]2)CC1: 7.1

C10H12O (±2 kJ/mol):

C[C@H](C=O)Cc1ccccc1: 0.0
c1ccc2c(c1)CCOCC2: 8.8
C=Cc1ccc(OCC)cc1: 61.2
OCc1ccc(C2CC2)cc1: 80.0
c1ccc(CC[C@H]2CO2)cc1: 97.3
CC[C@H]1[C@H]2[C@H](c3ccco3)[C@@H]12: 254.9

C10H11NO3 (±1 kJ/mol):

O=C(CCO)/N=C/Oc1ccccc1: 0.0
O=C(CCO)/N=C\Oc1ccccc1: 8.3